# Effects of one substituent (calculated, isolated molecules, 298.15 K, from a machine-learned potential, ±2 kJ/mol)

## Bond dissociation enthalpy

| substituent | molecule | product | bond dissociation enthalpy (kJ/mol) |
| --- | --- | --- | --- |
| tert-butyl | CC(=O)c1ccc2cccc(C(C)(C)C)c2c1 | CC(=O)c1ccc2cc[c]c(C(C)(C)C)c2c1 + [H] | 461 |
| methylthio | CSc1cccc2ccc(C(C)=O)cc12 | CSc1[c]ccc2ccc(C(C)=O)cc12 + [H] | 466 |
| isopropyl | CC(=O)c1ccc2cccc(C(C)C)c2c1 | CC(=O)c1ccc2cc[c]c(C(C)C)c2c1 + [H] | 467 |
| dimethylamino | CC(=O)c1ccc2cccc(N(C)C)c2c1 | CC(=O)c1ccc2cc[c]c(N(C)C)c2c1 + [H] | 470 |
| ethyl | CCc1cccc2ccc(C(C)=O)cc12 | CCc1[c]ccc2ccc(C(C)=O)cc12 + [H] | 471 |
| aminomethyl | CC(=O)c1ccc2cccc(CN)c2c1 | CC(=O)c1ccc2cc[c]c(CN)c2c1 + [H] | 472 |
| cyclopropyl | CC(=O)c1ccc2cccc(C3CC3)c2c1 | CC(=O)c1ccc2cc[c]c(C3CC3)c2c1 + [H] | 472 |
| methyl | CC(=O)c1ccc2cccc(C)c2c1 | CC(=O)c1ccc2cc[c]c(C)c2c1 + [H] | 472 |
| hydroxymethyl | CC(=O)c1ccc2cccc(CO)c2c1 | CC(=O)c1ccc2cc[c]c(CO)c2c1 + [H] | 472 |
| mercapto | CC(=O)c1ccc2cccc(S)c2c1 | CC(=O)c1ccc2cc[c]c(S)c2c1 + [H] | 472 |
| vinyl | C=Cc1cccc2ccc(C(C)=O)cc12 | C=Cc1[c]ccc2ccc(C(C)=O)cc12 + [H] | 472 |
| H | CC(=O)c1ccc2ccccc2c1 | CC(=O)c1ccc2cc[c]cc2c1 + [H] | 473 |
| acetamido | CC(=O)Nc1cccc2ccc(C(C)=O)cc12 | CC(=O)Nc1[c]ccc2ccc(C(C)=O)cc12 + [H] | 473 |
| methoxycarbonyl | COC(=O)c1cccc2ccc(C(C)=O)cc12 | COC(=O)c1[c]ccc2ccc(C(C)=O)cc12 + [H] | 473 |
| carboxy | CC(=O)c1ccc2cccc(C(=O)O)c2c1 | CC(=O)c1ccc2cc[c]c(C(=O)O)c2c1 + [H] | 474 |
| formyl | CC(=O)c1ccc2cccc(C=O)c2c1 | CC(=O)c1ccc2cc[c]c(C=O)c2c1 + [H] | 474 |
| trifluoromethyl | CC(=O)c1ccc2cccc(C(F)(F)F)c2c1 | CC(=O)c1ccc2cc[c]c(C(F)(F)F)c2c1 + [H] | 477 |
| methylsulfonyl | CC(=O)c1ccc2cccc(S(C)(=O)=O)c2c1 | CC(=O)c1ccc2cc[c]c(S(C)(=O)=O)c2c1 + [H] | 479 |
| chloro | CC(=O)c1ccc2cccc(Cl)c2c1 | CC(=O)c1ccc2cc[c]c(Cl)c2c1 + [H] | 479 |
| nitro | CC(=O)c1ccc2cccc([N+](=O)[O-])c2c1 | CC(=O)c1ccc2cc[c]c([N+](=O)[O-])c2c1 + [H] | 482 |

| substituent | molecule | product | bond dissociation enthalpy (kJ/mol) |
| --- | --- | --- | --- |
| vinyl | C=CCCc1cccc(C)c1 | C=C[CH]Cc1cccc(C)c1 + [H] | 359 |
| phenyl | Cc1cccc(CCc2ccccc2)c1 | Cc1cccc(C[CH]c2ccccc2)c1 + [H] | 374 |
| acetyl | CC(=O)CCc1cccc(C)c1 | CC(=O)[CH]Cc1cccc(C)c1 + [H] | 385 |
| amino | Cc1cccc(CCN)c1 | Cc1cccc(C[CH]N)c1 + [H] | 385 |
| dimethylamino | Cc1cccc(CCN(C)C)c1 | Cc1cccc(C[CH]N(C)C)c1 + [H] | 386 |
| methylthio | CSCCc1cccc(C)c1 | CS[CH]Cc1cccc(C)c1 + [H] | 391 |
| cyano | Cc1cccc(CCC#N)c1 | Cc1cccc(C[CH]C#N)c1 + [H] | 391 |
| acetamido | CC(=O)NCCc1cccc(C)c1 | CC(=O)N[CH]Cc1cccc(C)c1 + [H] | 391 |
| mercapto | Cc1cccc(CCS)c1 | Cc1cccc(C[CH]S)c1 + [H] | 393 |
| carboxy | Cc1cccc(CCC(=O)O)c1 | Cc1cccc(C[CH]C(=O)O)c1 + [H] | 394 |
| methoxycarbonyl | COC(=O)CCc1cccc(C)c1 | COC(=O)[CH]Cc1cccc(C)c1 + [H] | 394 |
| carbamoyl | Cc1cccc(CCC(N)=O)c1 | Cc1cccc(C[CH]C(N)=O)c1 + [H] | 396 |
| methoxy | COCCc1cccc(C)c1 | CO[CH]Cc1cccc(C)c1 + [H] | 399 |
| nitro | Cc1cccc(CC[N+](=O)[O-])c1 | Cc1cccc(C[CH][N+](=O)[O-])c1 + [H] | 406 |
| bromo | Cc1cccc(CCBr)c1 | Cc1cccc(C[CH]Br)c1 + [H] | 416 |
| aminomethyl | Cc1cccc(CCCN)c1 | Cc1cccc(C[CH]CN)c1 + [H] | 416 |
| hydroxymethyl | Cc1cccc(CCCO)c1 | Cc1cccc(C[CH]CO)c1 + [H] | 417 |
| fluoro | Cc1cccc(CCF)c1 | Cc1cccc(C[CH]F)c1 + [H] | 418 |
| H | CCc1cccc(C)c1 | [CH2]Cc1cccc(C)c1 + [H] | 426 |
| trifluoromethyl | Cc1cccc(CCC(F)(F)F)c1 | Cc1cccc(C[CH]C(F)(F)F)c1 + [H] | 429 |

## Proton affinity

| substituent | molecule | product | proton affinity (kJ/mol) |
| --- | --- | --- | --- |
| methylsulfonyl | CS(=O)(=O)c1ccc2nc(C(F)(F)F)[nH]c2c1 | CS(=O)(=O)c1ccc2[nH+]c(C(F)(F)F)[nH]c2c1 | 881 |
| trifluoromethyl | FC(F)(F)c1ccc2nc(C(F)(F)F)[nH]c2c1 | FC(F)(F)c1ccc2[nH+]c(C(F)(F)F)[nH]c2c1 | 882 |
| carboxy | O=C(O)c1ccc2nc(C(F)(F)F)[nH]c2c1 | O=C(O)c1ccc2[nH+]c(C(F)(F)F)[nH]c2c1 | 894 |
| chloro | FC(F)(F)c1nc2ccc(Cl)cc2[nH]1 | FC(F)(F)c1[nH]c2cc(Cl)ccc2[nH+]1 | 895 |
| fluoro | Fc1ccc2nc(C(F)(F)F)[nH]c2c1 | Fc1ccc2[nH+]c(C(F)(F)F)[nH]c2c1 | 895 |
| bromo | FC(F)(F)c1nc2ccc(Br)cc2[nH]1 | FC(F)(F)c1[nH]c2cc(Br)ccc2[nH+]1 | 895 |
| acetyl | CC(=O)c1ccc2nc(C(F)(F)F)[nH]c2c1 | CC(=O)c1ccc2[nH+]c(C(F)(F)F)[nH]c2c1 | 897 |
| ethynyl | C#Cc1ccc2nc(C(F)(F)F)[nH]c2c1 | C#Cc1ccc2[nH+]c(C(F)(F)F)[nH]c2c1 | 903 |
| mercapto | FC(F)(F)c1nc2ccc(S)cc2[nH]1 | FC(F)(F)c1[nH]c2cc(S)ccc2[nH+]1 | 908 |
| acetoxy | CC(=O)Oc1ccc2nc(C(F)(F)F)[nH]c2c1 | CC(=O)Oc1ccc2[nH+]c(C(F)(F)F)[nH]c2c1 | 913 |
| hydroxy | Oc1ccc2nc(C(F)(F)F)[nH]c2c1 | Oc1ccc2[nH+]c(C(F)(F)F)[nH]c2c1 | 914 |
| vinyl | C=Cc1ccc2nc(C(F)(F)F)[nH]c2c1 | C=Cc1ccc2[nH+]c(C(F)(F)F)[nH]c2c1 | 914 |
| methylthio | CSc1ccc2nc(C(F)(F)F)[nH]c2c1 | CSc1ccc2[nH+]c(C(F)(F)F)[nH]c2c1 | 919 |
| methyl | Cc1ccc2nc(C(F)(F)F)[nH]c2c1 | Cc1ccc2[nH+]c(C(F)(F)F)[nH]c2c1 | 919 |
| isopropyl | CC(C)c1ccc2nc(C(F)(F)F)[nH]c2c1 | CC(C)c1ccc2[nH+]c(C(F)(F)F)[nH]c2c1 | 922 |
| methoxy | COc1ccc2nc(C(F)(F)F)[nH]c2c1 | COc1ccc2[nH+]c(C(F)(F)F)[nH]c2c1 | 923 |
| tert-butyl | CC(C)(C)c1ccc2nc(C(F)(F)F)[nH]c2c1 | CC(C)(C)c1ccc2[nH+]c(C(F)(F)F)[nH]c2c1 | 925 |
| aminomethyl | NCc1ccc2nc(C(F)(F)F)[nH]c2c1 | NCc1ccc2[nH+]c(C(F)(F)F)[nH]c2c1 | 926 |
| amino | Nc1ccc2nc(C(F)(F)F)[nH]c2c1 | Nc1ccc2[nH+]c(C(F)(F)F)[nH]c2c1 | 931 |
| dimethylamino | CN(C)c1ccc2nc(C(F)(F)F)[nH]c2c1 | CN(C)c1ccc2[nH+]c(C(F)(F)F)[nH]c2c1 | 945 |